**Isomers (calculated, gas phase, 298.15 K, ±0.3 kcal/mol)**

C12H20O:

isomer	relative enthalpy (kcal/mol)
C1CC[C@H]2[C@H](C1)CC[C@H]1OCC[C@H]21	0.0
C1CC[C@H]2[C@H](C1)CC[C@H]1OCC[C@@H]21	0.3
C1CC[C@H]2[C@@H](C1)CC[C@H]1OCC[C@H]21	2.5
C1CC[C@H]2[C@H](C1)CC[C@@H]1OCC[C@@H]21	8.3

C10H15BN2O4:

isomer	relative enthalpy (kcal/mol)
O=C(Oc1cnc[nH]1)[C@H]1CCCC[C@H]1B(O)O	0.0
O=C(Oc1cnc[nH]1)[C@H]1CCCC[C@@H]1B(O)O	1.4

C15H24FN5OS2:

isomer	relative enthalpy (kcal/mol)
CN[C@]1(F)[C@H](/C=N\[C@H]2CCCCN2)SCCC[C@@H]1Sc1conn1	9.5
CN[C@@]1(F)[C@H](Sc2conn2)CCCS[C@H]1/C=N/[C@H]1CCCCN1	0.0
CN[C@]1(F)[C@H](/C=N/[C@@H]2CCCCN2)SCCC[C@@H]1Sc1conn1	1.7
CN[C@]1(F)[C@@H](/C=N/[C@H]2CCCCN2)SCCC[C@H]1Sc1conn1	4.3

C15H30BNO4Si:

isomer	relative enthalpy (kcal/mol)
C[Si](C)(C)O[C@H]1CC[C@H]2CN[C@@H]3CCOC[C@H]3[C@@]2(B(O)O)C1	7.1
C[Si](C)(C)O[C@H]1CC[C@H]2CN[C@H]3CCOC[C@H]3[C@]2(B(O)O)C1	0.0
C[Si](C)(C)O[C@H]1CC[C@H]2CN[C@@H]3CCOC[C@@H]3[C@]2(B(O)O)C1	4.2
C[Si](C)(C)O[C@H]1CC[C@H]2CN[C@H]3CCOC[C@@H]3[C@@]2(B(O)O)C1	2.6

C14H20BrClN4S:

isomer	relative enthalpy (kcal/mol)
CC[C@]12CC[C@]1(Cl)C[C@H](N(C)[C@]1(Br)CNc3snnc31)C2	0.6
CC[C@]12CC[C@]1(Cl)C[C@H](N(C)[C@@]1(Br)CNc3snnc31)C2	0.0
CC[C@]12CC[C@]1(Cl)C[C@@H](N(C)[C@]1(Br)CNc3snnc31)C2	2.6

C11H13NO2:

isomer	relative enthalpy (kcal/mol)
N[C@H]1COC(=O)[C@H]1Cc1ccccc1	1.0
N[C@H]1COC(=O)[C@@H]1Cc1ccccc1	0.0

C13H15NO2:

isomer	relative enthalpy (kcal/mol)
C=C(/C=C/c1ccc([N+](=O)[O-])cc1)C(C)C	0.0
C=C(/C=C\c1ccc([N+](=O)[O-])cc1)C(C)C	4.5

C15H24N4S:

isomer	relative enthalpy (kcal/mol)
C(=C/c1nnns1)/CCC[C@H]1CNC[C@H]2CCCC[C@@H]12	4.1
C(=C/c1nnns1)/CCC[C@H]1CNC[C@@H]2CCCC[C@H]12	3.5
C(=C/c1nnns1)/CCC[C@H]1CNC[C@@H]2CCCC[C@@H]12	1.4
C(=C/c1nnns1)/CCC[C@H]1CNC[C@H]2CCCC[C@H]12	0.0